# Geometry (computed, gas phase, Å, at the energy minimum)

25
C8H12BO3P
C 2.478 -3.403 0.594
C 1.098 -1.273 -0.562
C 1.736 0.065 1.340
C 1.085 1.154 0.792
H -2.444 3.559 -0.298
H -4.629 0.809 -0.921
H 1.089 -2.204 -1.107
P -0.399 2.555 -1.104
H 2.961 -3.297 -0.379
C 1.750 -1.157 0.661
O 2.422 -2.163 1.273
B -2.911 1.399 -0.265
C 0.406 1.060 -0.434
H -1.688 0.008 0.358
H -0.943 1.932 -2.251
H -1.587 2.694 0.963
H 3.067 -4.061 1.223
H 1.480 -3.824 0.460
O -2.596 0.111 0.066
H 1.107 2.099 1.321
H -0.089 -0.278 -2.036
C 0.430 -0.167 -1.093
O -4.135 1.626 -0.819
H 2.254 0.137 2.286
C -1.942 2.619 -0.067

Structure: COc1ccc([P@H]CB(O)O)cc1

39
C11H21N3O3S
C -1.269 -3.269 -2.472
C 2.212 2.432 0.073
O -1.747 -3.451 0.716
H 1.270 4.498 1.962
H 1.426 0.867 -1.857
H 0.999 -0.353 2.894
N -2.358 -2.390 0.770
N 0.265 1.088 0.830
H 0.153 2.932 -0.059
O -3.568 -2.292 0.873
C 0.761 2.030 -0.169
H 0.558 1.444 1.732
C -1.561 -1.118 0.829
C -0.551 -0.744 -1.548
C 0.507 -0.929 2.110
H -1.522 1.172 -1.212
H -1.059 -3.718 -1.505
H 0.328 -1.071 -2.111
H 2.846 1.541 0.076
C 0.685 -0.309 0.728
C -1.018 -0.977 2.272
H -2.272 -0.341 0.573
H 1.705 -0.437 0.343
H 0.924 -1.936 2.117
H 0.640 2.372 -2.261
O 1.915 4.416 1.256
C -0.331 -1.138 -0.086
S -1.961 -1.615 -2.298
C -0.719 0.751 -1.821
H 0.038 -2.166 -0.075
C 0.585 1.515 -1.589
H 2.559 3.098 -0.724
H -1.396 -0.056 2.705
N 2.363 3.054 1.383
H -0.372 -3.240 -3.088
H -1.344 -1.805 2.899
H -1.018 0.857 -2.865
H 3.354 3.155 1.573
H -2.025 -3.866 -2.977

Structure: CS[C@H]1CC[C@H](CNO)N[C@H]2CC[C@H]([N+](=O)[O-])[C@H]21

39
C11H21N3O3S
C -0.642 0.873 0.969
C 0.159 -1.518 1.358
S 0.710 0.432 3.257
H -2.377 2.964 0.557
H 2.629 -0.037 4.544
H -2.042 0.048 -0.466
H -1.166 4.002 -0.187
C 2.365 -0.228 3.507
H 1.405 0.198 1.002
H 3.078 0.277 2.859
O 1.468 3.752 1.228
C 0.466 -0.026 1.511
C 0.265 -2.247 -2.473
H -1.519 0.706 1.606
C -0.407 2.382 1.076
O 1.520 2.170 -0.249
C -1.399 2.972 0.074
C -1.106 0.607 -0.508
O -1.872 -2.451 -3.367
H 0.489 -3.191 0.056
N 0.979 2.791 0.662
H 0.313 -3.331 -2.369
H -0.506 2.779 2.079
H 1.273 -1.885 -2.695
H -1.275 -1.897 -1.046
C -1.362 2.004 -1.105
H 0.709 0.225 -1.344
N -0.230 -0.157 -1.372
H -2.037 -2.993 -4.140
N -0.547 -1.935 -3.637
H -0.692 -0.928 -3.606
C 0.576 -2.102 0.011
H -0.906 -1.689 1.539
H -0.532 2.247 -1.766
H 0.689 -2.061 2.142
H -2.274 2.030 -1.698
C -0.231 -1.602 -1.181
H 2.394 -1.301 3.330
H 1.636 -1.880 -0.158

Structure: CS[C@H]1CC[C@H](CNO)N[C@@H]2CC[C@H]([N+](=O)[O-])[C@@H]21